**Computed conformers of Cc1cc(Cc2ccccc2)n[nH]1 (isolated molecules, atoms numbered as in the SMILES, hydrogens last, from a machine-learned potential, ±0.1 kcal/mol)**

| conformer | shape | relative energy (kcal/mol) |
| --- | --- | --- |
| 1 | C3-C4-C5-C6 -65°; C4-C5-C6-C7 -60° | 0.00 |
| 2 | C3-C4-C5-C6 68°; C4-C5-C6-C7 -107° | 0.08 |